Reaction enthalpies from bond strengths, calculated (isolated molecules, 298.15 K, bond dissociation enthalpies in kJ/mol, ±2 kJ/mol):

O=C(CCO)C(O)Br + chlorine, ClCl -> O=C(CCO)C(O)(Cl)Br + hydrogen chloride, Cl
Broken: C-H in O=C(CCO)C(O)Br 353, Cl-Cl in chlorine, ClCl 242
Formed: C-Cl in O=C(CCO)C(O)(Cl)Br 272, H-Cl in hydrogen chloride, Cl 431
ΔH = 595 - 703 = -108 kJ/mol